Conformers (computed, isolated molecules, atoms numbered as in the SMILES, hydrogens last, ±0.1 kcal/mol):

C=CC[C@](C)(C(C)=O)[C@H]1CCCCC[C@]1(C=C)C(=O)O

{"conformer": "1", "shape": "C1-C2-C3-C4 -120°; C2-C3-C4-C5 53°; C3-C4-C6-C7 145°; C3-C4-C9-C10 -59°; C14-C15-C16-C17 -115°", "energy_above_the_lowest_kcal_per_mol": 0.00}
{"conformer": "2", "shape": "C1-C2-C3-C4 103°; C2-C3-C4-C5 50°; C3-C4-C6-C7 142°; C3-C4-C9-C10 -59°; C14-C15-C16-C17 -113°", "energy_above_the_lowest_kcal_per_mol": 0.34}
{"conformer": "3", "shape": "C1-C2-C3-C4 -134°; C2-C3-C4-C5 -61°; C3-C4-C6-C7 18°; C3-C4-C9-C10 -75°; C14-C15-C16-C17 -96°", "energy_above_the_lowest_kcal_per_mol": 0.98}
{"conformer": "4", "shape": "C1-C2-C3-C4 -123°; C2-C3-C4-C5 59°; C3-C4-C6-C7 -67°; C3-C4-C9-C10 -177°; C14-C15-C16-C17 -2°", "energy_above_the_lowest_kcal_per_mol": 2.33}

C=CC[C@](C)(C(C)=O)[C@H]1CCCCC[C@@]1(C=C)C(=O)O

{"conformer": "1", "shape": "C1-C2-C3-C4 -116°; C2-C3-C4-C5 43°; C3-C4-C6-C7 175°; C3-C4-C9-C10 -78°; C14-C15-C16-C17 -28°", "energy_above_the_lowest_kcal_per_mol": 0.00}
{"conformer": "2", "shape": "C1-C2-C3-C4 -114°; C2-C3-C4-C5 63°; C3-C4-C6-C7 126°; C3-C4-C9-C10 71°; C14-C15-C16-C17 -69°", "energy_above_the_lowest_kcal_per_mol": 0.58}
{"conformer": "3", "shape": "C1-C2-C3-C4 -118°; C2-C3-C4-C5 48°; C3-C4-C6-C7 162°; C3-C4-C9-C10 -68°; C14-C15-C16-C17 -53°", "energy_above_the_lowest_kcal_per_mol": 0.68}
{"conformer": "4", "shape": "C1-C2-C3-C4 108°; C2-C3-C4-C5 -71°; C3-C4-C6-C7 84°; C3-C4-C9-C10 51°; C14-C15-C16-C17 95°", "energy_above_the_lowest_kcal_per_mol": 0.71}
{"conformer": "5", "shape": "C1-C2-C3-C4 -120°; C2-C3-C4-C5 -69°; C3-C4-C6-C7 85°; C3-C4-C9-C10 54°; C14-C15-C16-C17 92°", "energy_above_the_lowest_kcal_per_mol": 1.32}

C=CC[C@](C)(C(C)=O)[C@@H]1CCCCC[C@]1(C=C)C(=O)O

{"conformer": "1", "shape": "C1-C2-C3-C4 -136°; C2-C3-C4-C5 -40°; C3-C4-C6-C7 95°; C3-C4-C9-C10 -52°; C14-C15-C16-C17 -130°", "energy_above_the_lowest_kcal_per_mol": 0.00}
{"conformer": "2", "shape": "C1-C2-C3-C4 -110°; C2-C3-C4-C5 71°; C3-C4-C6-C7 119°; C3-C4-C9-C10 -57°; C14-C15-C16-C17 11°", "energy_above_the_lowest_kcal_per_mol": 0.05}
{"conformer": "3", "shape": "C1-C2-C3-C4 126°; C2-C3-C4-C5 -168°; C3-C4-C6-C7 114°; C3-C4-C9-C10 -57°; C14-C15-C16-C17 -91°", "energy_above_the_lowest_kcal_per_mol": 0.08}
{"conformer": "4", "shape": "C1-C2-C3-C4 -119°; C2-C3-C4-C5 55°; C3-C4-C6-C7 161°; C3-C4-C9-C10 54°; C14-C15-C16-C17 -84°", "energy_above_the_lowest_kcal_per_mol": 0.93}
{"conformer": "5", "shape": "C1-C2-C3-C4 124°; C2-C3-C4-C5 15°; C3-C4-C6-C7 33°; C3-C4-C9-C10 54°; C14-C15-C16-C17 7°", "energy_above_the_lowest_kcal_per_mol": 1.89}

C=CC[C@](C)(C(C)=O)[C@@H]1CCCCC[C@@]1(C=C)C(=O)O

{"conformer": "1", "shape": "C1-C2-C3-C4 112°; C2-C3-C4-C5 65°; C3-C4-C6-C7 104°; C3-C4-C9-C10 -54°; C14-C15-C16-C17 89°", "energy_above_the_lowest_kcal_per_mol": 0.00}
{"conformer": "2", "shape": "C1-C2-C3-C4 124°; C2-C3-C4-C5 -173°; C3-C4-C6-C7 88°; C3-C4-C9-C10 -73°; C14-C15-C16-C17 126°", "energy_above_the_lowest_kcal_per_mol": 0.54}
{"conformer": "3", "shape": "C1-C2-C3-C4 -117°; C2-C3-C4-C5 66°; C3-C4-C6-C7 -63°; C3-C4-C9-C10 -41°; C14-C15-C16-C17 -3°", "energy_above_the_lowest_kcal_per_mol": 1.10}
{"conformer": "4", "shape": "C1-C2-C3-C4 -128°; C2-C3-C4-C5 -51°; C3-C4-C6-C7 -47°; C3-C4-C9-C10 -74°; C14-C15-C16-C17 -26°", "energy_above_the_lowest_kcal_per_mol": 1.21}
{"conformer": "5", "shape": "C1-C2-C3-C4 -116°; C2-C3-C4-C5 65°; C3-C4-C6-C7 -66°; C3-C4-C9-C10 -37°; C14-C15-C16-C17 -3°", "energy_above_the_lowest_kcal_per_mol": 1.76}